Heats of reaction, calculated (gas phase, 298.15 K, machine-learned potential, ±2 kJ/mol)

reaction: type | reaction enthalpy (kJ/mol)
- BrC1COCO1 ⇌ C1=COCO1 + hydrogen bromide (Br): loss of hydrogen bromide | 76
- BrC1COCO1 + ammonia (N) ⇌ NC1COCO1 + hydrogen bromide (Br): exchange of bromine for amino | -4
- C1CC(C2COCO2)C1 + hydrogen ([H][H]) ⇌ CCC(C)C1COCO1: opening of the four-membered ring with hydrogen | -146
- C1CC(C2COCO2)C1 + chlorine (ClCl) ⇌ ClC1CC(C2COCO2)C1 + hydrogen chloride (Cl): chlorination of a saturated carbon | -135